Relaxed molecules: calculated positions (Å); atoms in the order of the SMILES, hydrogens last

# CC(=O)C[C@H](O)[C@@H](O)c1ccc(N)cc1

C1: at (3.362, 1.648, -1.438)
C2: at (2.334, 0.698, -1.988)
O3: at (2.607, -0.095, -2.868)
C4: at (0.948, 0.781, -1.390)
C5: at (0.047, -0.359, -1.827)
O6: at (-0.137, -0.349, -3.236)
C7: at (-1.354, -0.268, -1.230)
O8: at (-2.141, -1.320, -1.755)
C9: at (-1.335, -0.365, 0.267)
C10: at (-1.473, 0.767, 1.063)
C11: at (-1.400, 0.688, 2.449)
C12: at (-1.191, -0.542, 3.073)
N13: at (-1.186, -0.641, 4.465)
C14: at (-1.066, -1.684, 2.278)
C15: at (-1.137, -1.595, 0.896)
H16: at (4.266, 1.606, -2.037)
H17: at (2.967, 2.662, -1.416)
H18: at (3.590, 1.368, -0.409)
H19: at (1.038, 0.811, -0.302)
H20: at (0.513, 1.739, -1.695)
H21: at (0.486, -1.313, -1.516)
H22: at (0.734, -0.504, -3.618)
H23: at (-1.776, 0.702, -1.524)
H24: at (-1.927, -1.363, -2.694)
H25: at (-1.650, 1.728, 0.597)
H26: at (-1.523, 1.580, 3.050)
H27: at (-0.914, 0.202, 4.942)
H28: at (-0.693, -1.442, 4.823)
H29: at (-0.927, -2.648, 2.751)
H30: at (-1.058, -2.489, 0.294)

Bonds of each atom but hydrogen, with their lengths:
C1: C2 1.504, H16 1.085, H17 1.088, H18 1.091
C2: C1 1.504, O3 1.216, C4 1.512
O3: C2 1.216
C4: C2 1.512, C5 1.517, H19 1.092, H20 1.095
C5: C4 1.517, O6 1.421, C7 1.526, H21 1.095
O6: C5 1.421, H22 0.964
C7: C5 1.526, O8 1.415, C9 1.500, H23 1.098
O8: C7 1.415, H24 0.964
C9: C7 1.500, C10 1.391, C15 1.396
C10: C9 1.391, C11 1.390, H25 1.083
C11: C10 1.390, C12 1.395, H26 1.083
C12: C11 1.395, N13 1.396, C14 1.397
N13: C12 1.396, H27 1.006, H28 1.006
C14: C12 1.397, C15 1.387, H29 1.083
C15: C9 1.396, C14 1.387, H30 1.081

Angles: C1–C2–O3 122°, C1–C2–C4 117°, O3–C2–C4 122°, C2–C4–C5 113°, C4–C5–O6 111°, C4–C5–C7 113°, O6–C5–C7 106°, C5–C7–O8 109°, C5–C7–C9 112°, O8–C7–C9 109°, C7–C9–C10 121°, C7–C9–C15 121°, C10–C9–C15 118°, C9–C10–C11 121°, C10–C11–C12 120°, C11–C12–N13 121°, C11–C12–C14 119°, N13–C12–C14 121°, C12–C14–C15 121°, C9–C15–C14 121°

C5 [C@H]: H21, O6, C7 anticlockwise seen from C4
C7 [C@@H]: H23, O8, C9 clockwise seen from C5

# C=C(/C=C/SC)C(C)=O

C1: at (-1.767, -0.768, 0.842)
C2: at (-0.512, -0.328, 0.644)
C3: at (0.006, 0.129, -0.649)
C4: at (-0.775, 0.645, -1.610)
S5: at (-0.301, 1.212, -3.179)
C6: at (1.465, 0.896, -3.162)
C7: at (0.474, -0.321, 1.772)
C8: at (0.001, -0.652, 3.166)
O9: at (1.640, -0.054, 1.559)
H10: at (-2.468, -0.849, 0.024)
H11: at (-2.117, -1.065, 1.818)
H12: at (1.077, 0.071, -0.768)
H13: at (-1.840, 0.764, -1.449)
H14: at (1.842, 1.222, -4.128)
H15: at (1.666, -0.165, -3.033)
H16: at (1.950, 1.465, -2.373)
H17: at (-0.401, -1.664, 3.208)
H18: at (0.845, -0.571, 3.842)
H19: at (-0.787, 0.032, 3.477)

Bonds of each atom but hydrogen, with their lengths:
C1: C2 1.345, H10 1.080, H11 1.079
C2: C1 1.345, C3 1.466, C7 1.498
C3: C2 1.466, C4 1.342, H12 1.079
C4: C3 1.342, S5 1.734, H13 1.084
S5: C4 1.734, C6 1.794
C6: S5 1.794, H14 1.087, H15 1.088, H16 1.087
C7: C2 1.498, C8 1.509, O9 1.215
C8: C7 1.509, H17 1.090, H18 1.084, H19 1.089
O9: C7 1.215

Angles: C1–C2–C3 124°, C1–C2–C7 120°, C3–C2–C7 115°, C2–C3–C4 123°, C3–C4–S5 128°, C4–S5–C6 102°, C2–C7–C8 119°, C2–C7–O9 120°, C8–C7–O9 121°

C3=C4 E: C2 and S5 on opposite sides

# c1ccc(-c2cnn[nH]2)cc1

C1: at (-2.127, -0.499, 1.702)
C2: at (-0.868, -0.227, 2.227)
C3: at (0.202, 0.027, 1.380)
C4: at (0.023, 0.022, -0.006)
C5: at (1.159, 0.291, -0.883)
C6: at (2.306, 1.034, -0.731)
N7: at (3.046, 0.954, -1.869)
N8: at (2.423, 0.196, -2.724)
N9: at (1.283, -0.200, -2.139)
C10: at (-1.247, -0.242, -0.525)
C11: at (-2.314, -0.507, 0.325)
H12: at (-2.957, -0.704, 2.364)
H13: at (-0.716, -0.223, 3.297)
H14: at (1.186, 0.213, 1.786)
H15: at (2.626, 1.627, 0.107)
H16: at (0.676, -0.835, -2.627)
H17: at (-1.411, -0.216, -1.594)
H18: at (-3.291, -0.710, -0.089)

Bonds of each atom but hydrogen, with their lengths:
C1: C2 1.391, C11 1.390, H12 1.081
C2: C1 1.391, C3 1.388, H13 1.081
C3: C2 1.388, C4 1.398, H14 1.081
C4: C3 1.398, C5 1.460, C10 1.397
C5: C4 1.460, C6 1.375, N9 1.354
C6: C5 1.375, N7 1.360, H15 1.075
N7: C6 1.360, N8 1.301
N8: N7 1.301, N9 1.341
N9: C5 1.354, N8 1.341, H16 1.005
C10: C4 1.397, C11 1.390, H17 1.082
C11: C1 1.390, C10 1.390, H18 1.080

Angles: C2–C1–C11 120°, C1–C2–C3 120°, C2–C3–C4 120°, C3–C4–C5 120°, C3–C4–C10 119°, C5–C4–C10 121°, C4–C5–C6 133°, C4–C5–N9 124°, C6–C5–N9 103°, C5–C6–N7 109°, C6–N7–N8 109°, N7–N8–N9 107°, C5–N9–N8 112°, C4–C10–C11 120°, C1–C11–C10 120°

# O=C(CCl)[C@H](O)c1ccncc1

O1: at (-1.244, -2.633, 0.459)
C2: at (-1.006, -1.492, 0.786)
C3: at (-0.309, -1.199, 2.094)
Cl4: at (-1.245, -0.043, 3.072)
C5: at (-1.371, -0.346, -0.158)
O6: at (-2.021, -0.866, -1.280)
C7: at (-0.114, 0.409, -0.535)
C8: at (0.307, 1.521, 0.185)
C9: at (1.490, 2.151, -0.186)
N10: at (2.255, 1.752, -1.202)
C11: at (1.836, 0.686, -1.889)
C12: at (0.672, -0.014, -1.600)
H13: at (0.667, -0.757, 1.911)
H14: at (-0.214, -2.122, 2.656)
H15: at (-2.036, 0.333, 0.384)
H16: at (-2.060, -1.824, -1.151)
H17: at (-0.274, 1.900, 1.016)
H18: at (1.833, 3.024, 0.356)
H19: at (2.465, 0.378, -2.715)
H20: at (0.370, -0.857, -2.204)

Bonds of each atom but hydrogen, with their lengths:
O1: C2 1.211
C2: O1 1.211, C3 1.511, C5 1.529
C3: C2 1.511, Cl4 1.780, H13 1.087, H14 1.085
Cl4: C3 1.780
C5: C2 1.529, O6 1.397, C7 1.514, H15 1.094
O6: C5 1.397, H16 0.967
C7: C5 1.514, C8 1.390, C12 1.390
C8: C7 1.390, C9 1.391, H17 1.082
C9: C8 1.391, N10 1.333, H18 1.083
N10: C9 1.333, C11 1.336
C11: N10 1.336, C12 1.389, H19 1.083
C12: C7 1.390, C11 1.389, H20 1.080

Angles: O1–C2–C3 120°, O1–C2–C5 120°, C3–C2–C5 120°, C2–C3–Cl4 111°, C2–C5–O6 109°, C2–C5–C7 109°, O6–C5–C7 112°, C5–C7–C8 121°, C5–C7–C12 121°, C8–C7–C12 118°, C7–C8–C9 119°, C8–C9–N10 124°, C9–N10–C11 117°, N10–C11–C12 124°, C7–C12–C11 119°

C5 [C@H]: H15, O6, C7 anticlockwise seen from C2